Reaction thermochemistry (computed, isolated molecules, 298.15 K, from a machine-learned potential, ±2 kJ/mol):

| reaction | heat of reaction (kJ/mol) | ΔG (kJ/mol) |
| --- | --- | --- |
| OCc1cocn1 -> O=Cc1cocn1 + hydrogen ([H][H]) | 70 | 35 |
| CS(=O)C(C)(O)O -> C=C(O)S(C)=O + water (O) | 77 | 29 |
| CC(N=O)B(O)O + chlorine (ClCl) -> O=NC(CCl)B(O)O + hydrogen chloride (Cl) | -115 | -113 |
| COC(O)CN(C)C -> COC=CN(C)C + water (O) | 71 | 24 |
| CC(Br)CCCN -> C=CCCCN + hydrogen bromide (Br) | 86 | 39 |
| C=CCOC=CC(N)=O + 1,3-butadiene (C=CC=C) -> C=CCOC1CC=CCC1C(N)=O | -152 | -87 |
| COC(=O)c1nnsn1 + chlorine (ClCl) -> O=C(OCCl)c1nnsn1 + hydrogen chloride (Cl) | -113 | -110 |